Proton affinities (computed, gas phase, 298.15 K, ±0.5 kcal/mol):

**CC(=O)COC(C)=O**

{"ion_formed": "CC(=O)COC(C)=[OH+]", "atom": "O", "proton_affinity_kcal_per_mol": 202.4}

**O=Cc1coc(C=O)n1**

{"ion_formed": "O=Cc1coc(C=O)[nH+]1", "atom": "N", "proton_affinity_kcal_per_mol": 200.0}
{"ion_formed": "O=Cc1nc(C=[OH+])co1", "atom": "O", "proton_affinity_kcal_per_mol": 191.0}
{"ion_formed": "O=Cc1coc(C=[OH+])n1", "atom": "O", "proton_affinity_kcal_per_mol": 184.9}

**CC(N)(C#N)C(F)F**

{"ion_formed": "CC([NH3+])(C#N)C(F)F", "atom": "N", "proton_affinity_kcal_per_mol": 198.0}
{"ion_formed": "CC(N)(C#[NH+])C(F)F", "atom": "N", "proton_affinity_kcal_per_mol": 187.3}

**O=CC=COC(F)(F)F**

{"ion_formed": "[OH+]=CC=COC(F)(F)F", "atom": "O", "proton_affinity_kcal_per_mol": 194.2}

**N#CC(O)CCN**

{"ion_formed": "N#CC(O)CC[NH3+]", "atom": "N", "proton_affinity_kcal_per_mol": 216.8}
{"ion_formed": "[NH+]#CC(O)CCN", "atom": "N", "proton_affinity_kcal_per_mol": 192.5}

**Fc1ncc(Br)cn1**

{"ion_formed": "Fc1ncc(Br)c[nH+]1", "atom": "N", "proton_affinity_kcal_per_mol": 198.9}

**CC(F)C(=O)O**

{"ion_formed": "CC(F)C(O)=[OH+]", "atom": "O", "proton_affinity_kcal_per_mol": 188.5}
{"ion_formed": "CC(F)C(=O)[OH2+]", "atom": "O", "proton_affinity_kcal_per_mol": 168.8}

**C=Cn1cncn1**

{"ion_formed": "C=Cn1c[nH+]cn1", "atom": "N", "proton_affinity_kcal_per_mol": 215.9}
{"ion_formed": "C=Cn1cnc[nH+]1", "atom": "N", "proton_affinity_kcal_per_mol": 204.1}